**Bonds broken and formed, calculated (isolated molecules, 298.15 K, bond dissociation enthalpies in kcal/mol, from a machine-learned potential, ±0.6 kcal/mol)**

O=Cc1nc2ccc(C3CC3)cc2[nH]1 + ClCl -> O=Cc1nc2ccc(Cl)cc2[nH]1 + ClC1CC1; broken C-C in O=Cc1nc2ccc(C3CC3)cc2[nH]1 113.1, Cl-Cl in ClCl 57.8; formed C-Cl in O=Cc1nc2ccc(Cl)cc2[nH]1 96.7, C-Cl in ClC1CC1 91.7; ΔH 170.9 - 188.4 = -17.5 kcal/mol

O=[N+]([O-])c1ccc2nc(C(F)(F)F)[nH]c2c1 + N -> N[N+](=O)[O-] + FC(F)(F)c1nc2ccccc2[nH]1; broken N-C in O=[N+]([O-])c1ccc2nc(C(F)(F)F)[nH]c2c1 73.5, N-H in N 107.2; formed N-N in N[N+](=O)[O-] 51.5, C-H in FC(F)(F)c1nc2ccccc2[nH]1 113.3; ΔH 180.7 - 164.8 = 15.9 kcal/mol

O=[N+]([O-])c1ccc2nc(C3CC3)[nH]c2c1 + S -> O=[N+]([O-])c1ccc2nc(S)[nH]c2c1 + C1CC1; broken C-C in O=[N+]([O-])c1ccc2nc(C3CC3)[nH]c2c1 121.2, S-H in S 90.9; formed C-S in O=[N+]([O-])c1ccc2nc(S)[nH]c2c1 92.5, C-H in C1CC1 108.7; ΔH 212.1 - 201.2 = 10.9 kcal/mol

O=[N+]([O-])c1ccc2nc[nH]c2c1 + Cl -> Clc1ccc2nc[nH]c2c1 + O=[NH+][O-]; broken C-N in O=[N+]([O-])c1ccc2nc[nH]c2c1 74.7, Cl-H in Cl 103.0; formed C-Cl in Clc1ccc2nc[nH]c2c1 97.0, N-H in O=[NH+][O-] 70.4; ΔH 177.7 - 167.4 = 10.3 kcal/mol

O=[N+]([O-])c1nc2ccc(Br)cc2[nH]1 + N -> NBr + O=[N+]([O-])c1nc2ccccc2[nH]1; broken Br-C in O=[N+]([O-])c1nc2ccc(Br)cc2[nH]1 81.7, N-H in N 107.2; formed Br-N in NBr 52.1, C-H in O=[N+]([O-])c1nc2ccccc2[nH]1 113.3; ΔH 188.9 - 165.4 = 23.5 kcal/mol